## Enthalpies of homolysis (calculated, isolated molecules, 298.15 K, from a machine-learned potential, ±0.4 kcal/mol)

### Nc1cscc1CO

bond: radicals formed, enthalpy of homolysis (kcal/mol)
- C-O: [CH2]c1cscc1N + hydroxyl radical ([OH]), 83.5
- C-H: Nc1cscc1[CH]O + hydrogen atom ([H]), 86.5
- N-H: [NH]c1cscc1CO + hydrogen atom ([H]), 87.4
- C-C: Nc1[c]csc1 + [CH2]O, 104.7
- O-H: Nc1cscc1C[O] + hydrogen atom ([H]), 106.3
- C-N: amino radical ([NH2]) + OCc1[c]csc1, 107.3
- C-H: Nc1cs[c]c1CO + hydrogen atom ([H]), 117.6
- C-H: Nc1[c]scc1CO + hydrogen atom ([H]), 118.4

### Nc1cscc1Cc1ccccc1

- C-H: Nc1cscc1[CH]c1ccccc1 + hydrogen atom ([H]), 84.2
- N-H: [NH]c1cscc1Cc1ccccc1 + hydrogen atom ([H]), 88.8
- C-C: [CH2]c1cscc1N + phenyl radical ([c]1ccccc1), 92.1
- C-C: Nc1[c]csc1 + benzyl radical ([CH2]c1ccccc1), 95.7
- C-N: amino radical ([NH2]) + [c]1cscc1Cc1ccccc1, 105.9
- C-H: Nc1cscc1Cc1c[c]ccc1 + hydrogen atom ([H]), 112.5
- C-H: Nc1cscc1Cc1[c]cccc1 + hydrogen atom ([H]), 112.7
- C-H: Nc1cscc1Cc1cc[c]cc1 + hydrogen atom ([H]), 112.9
- C-H: Nc1cs[c]c1Cc1ccccc1 + hydrogen atom ([H]), 117.6
- C-H: Nc1[c]scc1Cc1ccccc1 + hydrogen atom ([H]), 118.3

### Nc1cscc1F

- N-H: [NH]c1cscc1F + hydrogen atom ([H]), 88.6
- C-N: amino radical ([NH2]) + Fc1[c]csc1, 106.2
- C-H: Nc1[c]scc1F + hydrogen atom ([H]), 118.7
- C-H: Nc1cs[c]c1F + hydrogen atom ([H]), 120.0
- C-F: Nc1[c]csc1 + fluorine atom ([F]), 125.8

### Nc1cscc1N

- N-H: [NH]c1cscc1N + hydrogen atom ([H]), 84.9
- C-N: amino radical ([NH2]) + Nc1[c]csc1, 105.7
- C-H: Nc1[c]scc1N + hydrogen atom ([H]), 118.3

### Nc1cscc1O

- O-H: Nc1cscc1[O] + hydrogen atom ([H]), 77.9
- N-H: [NH]c1cscc1O + hydrogen atom ([H]), 83.3
- C-N: amino radical ([NH2]) + Oc1[c]csc1, 105.7
- C-O: Nc1[c]csc1 + hydroxyl radical ([OH]), 112.0
- C-H: Nc1[c]scc1O + hydrogen atom ([H]), 117.9
- C-H: Nc1cs[c]c1O + hydrogen atom ([H]), 118.8

### Nc1cscc1S

- S-H: Nc1cscc1[S] + hydrogen atom ([H]), 76.3
- N-H: [NH]c1cscc1S + hydrogen atom ([H]), 87.3
- C-S: Nc1[c]csc1 + sulfanyl radical ([SH]), 92.5
- C-N: amino radical ([NH2]) + Sc1[c]csc1, 107.5
- C-H: Nc1[c]scc1S + hydrogen atom ([H]), 118.2
- C-H: Nc1cs[c]c1S + hydrogen atom ([H]), 118.6

### O=C(O)c1ccsc1

- C-O: O=[C]c1ccsc1 + hydroxyl radical ([OH]), 109.6
- C-C: O=[C]O + [c]1ccsc1, 109.9
- O-H: [O]C(=O)c1ccsc1 + hydrogen atom ([H]), 110.1
- C-H: O=C(O)c1[c]csc1 + hydrogen atom ([H]), 117.1
- C-H: O=C(O)c1c[c]sc1 + hydrogen atom ([H]), 118.2
- C-H: O=C(O)c1[c]scc1 + hydrogen atom ([H]), 119.1

### O=C(O)c1cscc1Br

- C-Br: O=C(O)c1[c]csc1 + bromine atom ([Br]), 81.5
- C-C: O=[C]O + Brc1[c]csc1, 107.9
- C-O: O=[C]c1cscc1Br + hydroxyl radical ([OH]), 108.2
- O-H: [O]C(=O)c1cscc1Br + hydrogen atom ([H]), 109.2
- C-H: O=C(O)c1[c]scc1Br + hydrogen atom ([H]), 118.7
- C-H: O=C(O)c1cs[c]c1Br + hydrogen atom ([H]), 119.7